Relaxed molecules, calculated positions (Å). Atoms in the order of the SMILES, hydrogens last

**C=CCCC(=O)C(=O)CC(F)F**

Double bonds: C1=C2, C5=O6, C7=O8

Angles: C1–C2–C3 124°, C2–C3–C4 111°, C3–C4–C5 111°, C4–C5–O6 125°, C4–C5–C7 117°, O6–C5–C7 118°, C5–C7–O8 120°, C5–C7–C9 116°, O8–C7–C9 124°, C7–C9–C10 112°, C9–C10–F11 109°, C9–C10–F12 109°, F11–C10–F12 107°

22
C=CCCC(=O)C(=O)CC(F)F
C -2.323 -0.103 0.152
C -1.978 0.770 -0.794
C -1.045 0.452 -1.923
C 0.256 1.268 -1.824
C 0.853 1.174 -0.448
O 1.110 2.124 0.256
C 1.178 -0.227 0.082
O 1.360 -1.143 -0.688
C 1.320 -0.354 1.577
C 1.329 -1.793 2.013
F 1.619 -1.862 3.338
F 0.087 -2.323 1.849
H -2.981 0.179 0.962
H -1.962 -1.124 0.135
H -2.350 1.788 -0.740
H -1.514 0.681 -2.881
H -0.811 -0.611 -1.918
H 0.078 2.324 -2.021
H 0.978 0.889 -2.548
H 0.513 0.178 2.077
H 2.251 0.130 1.877
H 2.034 -2.417 1.470

**C=C[C@H](COC)O/C=C\c1ccc(F)cc1**

Double bonds: C1=C2, C8=C9
Aromatic bonds: C10:C11, C10:C16, C11:C12, C12:C13, C13:C15, C15:C16

Angles: C1–C2–C3 125°, C2–C3–C4 111°, C2–C3–O7 109°, C4–C3–O7 110°, C3–C4–O5 109°, C4–O5–C6 112°, C3–O7–C8 116°, O7–C8–C9 123°, C8–C9–C10 129°, C9–C10–C11 118°, C9–C10–C16 124°, C11–C10–C16 118°, C10–C11–C12 122°, C11–C12–C13 118°, C12–C13–F14 119°, C12–C13–C15 122°, F14–C13–C15 119°, C13–C15–C16 119°, C10–C16–C15 121°

C3 [C@H]: H20, C4, O7 anticlockwise seen from C2
C8=C9 Z: O7 and C10 on the same side

31
C=C[C@H](COC)O/C=C\c1ccc(F)cc1
C -2.048 -0.610 -2.586
C -2.271 -1.522 -1.646
C -1.400 -1.749 -0.449
C -2.206 -1.621 0.829
O -1.413 -2.062 1.903
C -2.041 -1.830 3.144
O -0.340 -0.804 -0.458
C 0.819 -1.196 0.131
C 1.887 -0.398 0.257
C 2.054 0.997 -0.147
C 3.311 1.589 0.035
C 3.557 2.907 -0.321
C 2.523 3.643 -0.867
F 2.746 4.923 -1.217
C 1.264 3.104 -1.062
C 1.033 1.783 -0.701
H -1.184 0.037 -2.547
H -2.725 -0.504 -3.421
H -3.139 -2.168 -1.709
H -0.980 -2.761 -0.486
H -2.494 -0.572 0.961
H -3.119 -2.224 0.752
H -2.223 -0.763 3.297
H -2.994 -2.364 3.210
H -1.372 -2.195 3.918
H 0.837 -2.213 0.500
H 2.743 -0.863 0.724
H 4.112 1.000 0.464
H 4.527 3.362 -0.182
H 0.482 3.715 -1.487
H 0.053 1.359 -0.844